Tautomers (calculated, gas phase, 298.15 K, from a machine-learned potential, ±1.2 kJ/mol)

{"tautomer_a": "C=CNC(N)=S", "tautomer_b": "CC=NC(=N)S", "delta_h_a_to_b_kj_per_mol": 40, "delta_g_a_to_b_kj_per_mol": 38}
{"tautomer_a": "C=CNC(N)=S", "tautomer_b": "C=CNC(=N)S", "delta_h_a_to_b_kj_per_mol": 44, "delta_g_a_to_b_kj_per_mol": 42}
{"tautomer_a": "C=CNC(N)=S", "tautomer_b": "C=CN=C(N)S", "delta_h_a_to_b_kj_per_mol": 40, "delta_g_a_to_b_kj_per_mol": 39}
{"tautomer_a": "C=CNC(N)=S", "tautomer_b": "CC=NC(N)=S", "delta_h_a_to_b_kj_per_mol": -5, "delta_g_a_to_b_kj_per_mol": -8}